Calculated enthalpies of homolysis (gas phase, 298.15 K, ±0.5 kcal/mol)

C=C(C#N)COC=CB(O)O

bond: radicals formed | enthalpy of homolysis (kcal/mol)
- C-O: [CH2]C(=C)C#N + [O]C=CB(O)O | 48.5
- C-H: C=C(C#N)[CH]OC=CB(O)O + [H] | 83.5
- C-C: C=[C]C#N + [CH2]OC=CB(O)O | 93.3
- C-O: C=C(C#N)C[O] + [CH]=CB(O)O | 101.1
- C-H: C=C(C#N)COC=[C]B(O)O + [H] | 106.3
- C-H: C=C(C#N)CO[C]=CB(O)O + [H] | 108.3
- C-H: [CH]=C(C#N)COC=CB(O)O + [H] | 114.1
- O-H: C=C(C#N)COC=CB([O])O + [H] | 115.6
- C-B: [CH]=COCC(=C)C#N + O[B]O | 120.5
- C-C: C=[C]COC=CB(O)O + [C]#N | 129.9
- B-O: C=C(C#N)COC=C[B]O + [OH] | 148.9

C=C(C#N)COC=CC(N)=O

- C-O: [CH2]C(=C)C#N + NC(=O)C=C[O] | 50.0
- C-H: C=C(C#N)[CH]OC=CC(N)=O + [H] | 83.9
- C-C: C=[C]C#N + [CH2]OC=CC(N)=O | 94.7
- C-N: C=C(C#N)COC=C[C]=O + [NH2] | 98.0
- C-O: C=C(C#N)C[O] + [CH]=CC(N)=O | 101.9
- C-C: [CH]=COCC(=C)C#N + N[C]=O | 102.2
- C-H: C=C(C#N)CO[C]=CC(N)=O + [H] | 110.5
- N-H: C=C(C#N)COC=CC([NH])=O + [H] | 111.6
- C-H: C=C(C#N)COC=[C]C(N)=O + [H] | 111.7
- C-H: [CH]=C(C#N)COC=CC(N)=O + [H] | 114.4
- C-C: C=[C]COC=CC(N)=O + [C]#N | 129.6

C=C(C#N)COC=CC1CO1

- C-O: [CH2]C(=C)C#N + [O]C=CC1CO1 | 48.5
- C-H: C=C(C#N)[CH]OC=CC1CO1 + [H] | 82.8
- C-C: C=[C]C#N + [CH2]OC=CC1CO1 | 93.9
- C-H: C=C(C#N)COC=C[C]1CO1 + [H] | 94.4
- C-O: C=C(C#N)C[O] + [CH]=CC1CO1 | 100.5
- C-H: C=C(C#N)COC=CC1[CH]O1 + [H] | 103.6
- C-C: [CH]=COCC(=C)C#N + [CH]1CO1 | 108.4
- C-H: C=C(C#N)CO[C]=CC1CO1 + [H] | 109.8
- C-H: C=C(C#N)COC=[C]C1CO1 + [H] | 110.5
- C-H: [CH]=C(C#N)COC=CC1CO1 + [H] | 114.5
- C-C: C=[C]COC=CC1CO1 + [C]#N | 129.5

C=C(C)C(=C)COC=CC#N

- C-O: [CH2]C(=C)C(=C)C + N#CC=C[O] | 53.5
- C-H: C=C(C)C(=C)[CH]OC=CC#N + [H] | 87.2
- C-H: [CH2]C(=C)C(=C)COC=CC#N + [H] | 90.6
- C-C: C=[C]C(=C)C + [CH2]OC=CC#N | 91.3
- C-C: C=[C]C(=C)COC=CC#N + [CH3] | 92.4
- C-O: C=C(C)C(=C)C[O] + [CH]=CC#N | 104.5
- C-H: C=C(C)C(=C)COC=[C]C#N + [H] | 107.9
- C-H: C=C(C)C(=C)CO[C]=CC#N + [H] | 109.8
- C-C: C=[C]C + C=[C]COC=CC#N | 111.4
- C-H: [CH]=C(C)C(=C)COC=CC#N + [H] | 111.8
- C-H: [CH]=C(COC=CC#N)C(=C)C + [H] | 112.2
- C-C: [CH]=COCC(=C)C(=C)C + [C]#N | 134.6

C=C(C)C(=C)COC=CC(=O)OC

- C-O: [CH2]C(=C)C(=C)C + COC(=O)C=C[O] | 56.0
- C-H: C=C(C)C(=C)[CH]OC=CC(=O)OC + [H] | 86.8
- C-O: C=C(C)C(=C)COC=CC([O])=O + [CH3] | 87.5
- C-H: [CH2]C(=C)C(=C)COC=CC(=O)OC + [H] | 90.8
- C-C: C=[C]C(=C)C + [CH2]OC=CC(=O)OC | 91.3
- C-C: C=[C]C(=C)COC=CC(=O)OC + [CH3] | 93.3
- C-O: C=C(C)C(=C)COC=C[C]=O + C[O] | 98.8
- C-H: [CH2]OC(=O)C=COCC(=C)C(=C)C + [H] | 98.8
- C-O: C=C(C)C(=C)C[O] + [CH]=CC(=O)OC | 104.2
- C-C: [CH]=COCC(=C)C(=C)C + CO[C]=O | 109.2
- C-H: C=C(C)C(=C)CO[C]=CC(=O)OC + [H] | 111.1
- C-C: C=[C]C + C=[C]COC=CC(=O)OC | 111.4
- C-H: [CH]=C(C)C(=C)COC=CC(=O)OC + [H] | 112.2
- C-H: [CH]=C(COC=CC(=O)OC)C(=C)C + [H] | 112.8
- C-H: C=C(C)C(=C)COC=[C]C(=O)OC + [H] | 113.9

C=C(C)C(=C)COC=CC1CO1

- C-O: [CH2]C(=C)C(=C)C + [O]C=CC1CO1 | 50.5
- C-H: C=C(C)C(=C)[CH]OC=CC1CO1 + [H] | 84.5
- C-C: C=[C]C(=C)C + [CH2]OC=CC1CO1 | 89.6
- C-H: [CH2]C(=C)C(=C)COC=CC1CO1 + [H] | 90.6
- C-C: C=[C]C(=C)COC=CC1CO1 + [CH3] | 93.3
- C-H: C=C(C)C(=C)COC=C[C]1CO1 + [H] | 95.6
- C-O: C=C(C)C(=C)C[O] + [CH]=CC1CO1 | 100.2
- C-H: C=C(C)C(=C)COC=CC1[CH]O1 + [H] | 103.5
- C-C: [CH]=COCC(=C)C(=C)C + [CH]1CO1 | 107.7
- C-H: C=C(C)C(=C)CO[C]=CC1CO1 + [H] | 108.3
- C-H: C=C(C)C(=C)COC=[C]C1CO1 + [H] | 110.4
- C-C: C=[C]C + C=[C]COC=CC1CO1 | 110.5
- C-H: [CH]=C(C)C(=C)COC=CC1CO1 + [H] | 111.5
- C-H: [CH]=C(COC=CC1CO1)C(=C)C + [H] | 112.0

C=C(C)C(=C)COC=CNC(C)=O

- C-O: [CH2]C(=C)C(=C)C + CC(=O)NC=C[O] | 41.4
- C-N: C=C(C)C(=C)COC=C[NH] + C[C]=O | 79.3
- C-H: C=C(C)C(=C)[CH]OC=CNC(C)=O + [H] | 86.1
- C-C: C=C(C)C(=C)COC=CN[C]=O + [CH3] | 88.6
- C-C: C=[C]C(=C)C + [CH2]OC=CNC(C)=O | 89.5
- N-H: C=C(C)C(=C)COC=C[N]C(C)=O + [H] | 90.7
- C-H: [CH2]C(=C)C(=C)COC=CNC(C)=O + [H] | 90.9
- C-C: C=[C]C(=C)COC=CNC(C)=O + [CH3] | 92.1
- C-H: [CH2]C(=O)NC=COCC(=C)C(=C)C + [H] | 97.8
- C-O: C=C(C)C(=C)C[O] + [CH]=CNC(C)=O | 100.4
- C-H: C=C(C)C(=C)COC=[C]NC(C)=O + [H] | 109.7
- C-N: [CH]=COCC(=C)C(=C)C + CC([NH])=O | 110.1
- C-H: C=C(C)C(=C)CO[C]=CNC(C)=O + [H] | 110.5
- C-H: [CH]=C(C)C(=C)COC=CNC(C)=O + [H] | 111.2
- C-C: C=[C]C + C=[C]COC=CNC(C)=O | 111.8
- C-H: [CH]=C(COC=CNC(C)=O)C(=C)C + [H] | 111.8

C=C(C)COC=CCF

- C-O: [CH2]C(=C)C + [O]C=CCF | 51.4
- C-H: C=C(C)[CH]OC=CCF + [H] | 85.2
- C-H: C=C(C)COC=C[CH]F + [H] | 86.2
- C-H: [CH2]C(=C)COC=CCF + [H] | 89.2
- C-F: [CH2]C=COCC(=C)C + [F] | 97.0
- C-C: C=[C]C + [CH2]OC=CCF | 97.3
- C-C: C=[C]COC=CCF + [CH3] | 101.3
- C-O: C=C(C)C[O] + [CH]=CCF | 101.9
- C-C: [CH]=COCC(=C)C + [CH2]F | 104.8
- C-H: C=C(C)CO[C]=CCF + [H] | 109.5
- C-H: C=C(C)COC=[C]CF + [H] | 111.5
- C-H: [CH]=C(C)COC=CCF + [H] | 112.3